Proton affinity by substituent (computed, isolated molecules, 298.15 K, machine-learned potential, ±2 kJ/mol):

substituent: molecule; product; proton affinity (kJ/mol)
bromo: CC(C)(C)N1CCOC(Br)C1; CC(C)(C)N1CC[OH+]C(Br)C1; 798.7
benzyl: CC(C)(C)N1CCOC(Cc2ccccc2)C1; CC(C)(C)N1CC[OH+]C(Cc2ccccc2)C1; 868.5
H: CC(C)(C)N1CCOCC1; CC(C)(C)N1CC[OH+]CC1; 832.4
isopropyl: CC(C)C1CN(C(C)(C)C)CCO1; CC(C)C1CN(C(C)(C)C)CC[OH+]1; 855.0
methoxy: COC1CN(C(C)(C)C)CCO1; COC1CN(C(C)(C)C)CC[OH+]1; 843.5